Conformers, computed (isolated molecules, atoms numbered as in the SMILES, hydrogens last, machine-learned potential, ±0.4 kJ/mol):

**C=CCOC(=N)CC(C)(C)C**

| conformer | shape | relative energy (kJ/mol) |
| --- | --- | --- |
| 1 | C1-C2-C3-O4 2°; C2-C3-O4-C5 -176°; C3-O4-C5-N6 -1°; O4-C5-C7-C8 -87°; C5-C7-C8-C9 180° | 0.0 |
| 2 | C1-C2-C3-O4 -116°; C2-C3-O4-C5 -80°; C3-O4-C5-N6 -1°; O4-C5-C7-C8 -91°; C5-C7-C8-C9 178° | 0.3 |
| 3 | C1-C2-C3-O4 -126°; C2-C3-O4-C5 179°; C3-O4-C5-N6 1°; O4-C5-C7-C8 90°; C5-C7-C8-C9 64° | 0.6 |
| 4 | C1-C2-C3-O4 -125°; C2-C3-O4-C5 -177°; C3-O4-C5-N6 -2°; O4-C5-C7-C8 -91°; C5-C7-C8-C9 -63° | 0.7 |

**C=CCOC(=N)Cc1ccncc1**

| conformer | shape | relative energy (kJ/mol) |
| --- | --- | --- |
| 1 | C1-C2-C3-O4 -2°; C2-C3-O4-C5 179°; C3-O4-C5-N6 0°; O4-C5-C7-C8 180°; C5-C7-C8-C9 -85° | 0.0 |
| 2 | C1-C2-C3-O4 -126°; C2-C3-O4-C5 -178°; C3-O4-C5-N6 -1°; O4-C5-C7-C8 180°; C5-C7-C8-C9 91° | 0.1 |
| 3 | C1-C2-C3-O4 126°; C2-C3-O4-C5 176°; C3-O4-C5-N6 1°; O4-C5-C7-C8 177°; C5-C7-C8-C9 94° | 0.2 |
| 4 | C1-C2-C3-O4 127°; C2-C3-O4-C5 176°; C3-O4-C5-N6 3°; O4-C5-C7-C8 67°; C5-C7-C8-C9 -92° | 4.0 |
| 5 | C1-C2-C3-O4 -122°; C2-C3-O4-C5 179°; C3-O4-C5-N6 3°; O4-C5-C7-C8 70°; C5-C7-C8-C9 -83° | 4.2 |

**CC#CCC(=N)OC**

| conformer | shape | relative energy (kJ/mol) |
| --- | --- | --- |
| 1 | C3-C4-C5-N6 0°; C4-C5-O7-C8 180° | 0.0 |
| 2 | C3-C4-C5-N6 1°; C4-C5-O7-C8 180° | 0.0 |

**CC#CCC(=N)OCC**

| conformer | shape | relative energy (kJ/mol) |
| --- | --- | --- |
| 1 | C3-C4-C5-N6 -1°; C4-C5-O7-C8 179°; C5-O7-C8-C9 180° | 0.0 |
| 2 | C3-C4-C5-N6 0°; C4-C5-O7-C8 -179°; C5-O7-C8-C9 82° | 1.6 |
| 3 | C3-C4-C5-N6 0°; C4-C5-O7-C8 180°; C5-O7-C8-C9 -82° | 1.6 |
| 4 | C3-C4-C5-N6 0°; C4-C5-O7-C8 180°; C5-O7-C8-C9 -82° | 1.6 |

**CC#CCC(=N)OCCN**

| conformer | shape | relative energy (kJ/mol) |
| --- | --- | --- |
| 1 | C3-C4-C5-N6 -1°; C4-C5-O7-C8 179°; C5-O7-C8-C9 178°; O7-C8-C9-N10 -63°; C8-C9-N10-H21 55° | 0.0 |
| 2 | C3-C4-C5-N6 1°; C4-C5-O7-C8 -179°; C5-O7-C8-C9 179°; O7-C8-C9-N10 -62°; C8-C9-N10-H21 56° | 0.0 |
| 3 | C3-C4-C5-N6 1°; C4-C5-O7-C8 -178°; C5-O7-C8-C9 -180°; O7-C8-C9-N10 -64°; C8-C9-N10-H21 -180° | 0.0 |
| 4 | C3-C4-C5-N6 1°; C4-C5-O7-C8 180°; C5-O7-C8-C9 84°; O7-C8-C9-N10 59°; C8-C9-N10-H21 60° | 2.5 |

**CC#CCC(=N)OCF**

| conformer | shape | relative energy (kJ/mol) |
| --- | --- | --- |
| 1 | C3-C4-C5-N6 0°; C4-C5-O7-C8 179°; C5-O7-C8-F9 -82° | 0.0 |
| 2 | C3-C4-C5-N6 0°; C4-C5-O7-C8 180°; C5-O7-C8-F9 -180° | 3.4 |
| 3 | C3-C4-C5-N6 112°; C4-C5-O7-C8 176°; C5-O7-C8-F9 -82° | 12.6 |
| 4 | C3-C4-C5-N6 116°; C4-C5-O7-C8 167°; C5-O7-C8-F9 76° | 17.1 |
| 5 | C3-C4-C5-N6 117°; C4-C5-O7-C8 168°; C5-O7-C8-F9 76° | 17.1 |